## Tautomers, computed (isolated molecules, 298.15 K, machine-learned potential, ±0.4 kcal/mol)

tautomer A: tautomer B | ΔH (A to B) (kcal/mol) | ΔG (A to B) (kcal/mol)
C#CC(O)=C(O)OCCl: C#CC(O)C(=O)OCCl | -17.7 | -17.6
C#CC(=O)C(O)OCCl: C#CC(O)C(=O)OCCl | -9.9 | -10.1
C=CCCCCC=C(O)OC: C=CCCCCCC(=O)OC | -25.2 | -24.9
CSC1=C(O)OC(Br)C1: CSC1CC(Br)OC1=O | -20.9 | -20.4